**Calculated reaction energies (isolated molecules, 298.15 K, ±0.03 eV)**

reaction,type,reaction enthalpy (eV),Gibbs energy of reaction (eV)
COC(=O)CCCC=O + ClCl = COC(=O)CC(Cl)CC=O + Cl,chlorination of a saturated carbon,-1.255,-1.217
COC(=O)CCCC=O + O = CO + O=CCCCC(=O)O,hydrolysis of the C(=O)-O bond,0.209,0.153
COC(=O)CCCC=O + OO = COC(=O)CCCC(=O)O + O,oxidation of the C(=O)-H group with hydrogen peroxide,-3.823,-3.775
COC(=O)CCCC=O + CN = CN=CCCCC(=O)OC + O,imine formation with methylamine,-0.173,-0.121
COC(=O)CCCC=O + C = CCCC=O + COC(C)=O,exchange of groups with methane,0.147,0.008
COC(=O)CCCC=O + NO = COC(=O)CCCC=NO + O,oxime formation,-0.521,-0.474
COC(=O)CCCC=O + C = CC=O + CCCC(=O)OC,exchange of groups with methane,0.144,0.038
COC(=O)CCCC=O + [H][H] = COC(=O)CCCCO,hydrogenation of the C=O bond,-0.680,-0.277